Isomers, calculated (isolated molecules, 298.15 K):

**C17H28BNO3 (±0.3 kcal/mol)**

isomer: relative enthalpy (kcal/mol)
- N#C[C@]1(CO[C@H]2CC[C@H]3CCC[C@@H]3C2)CCCC[C@H]1B(O)O: 1.2
- N#C[C@]1(CO[C@H]2CC[C@H]3CCC[C@H]3C2)CCCC[C@H]1B(O)O: 0.0
- N#C[C@]1(CO[C@@H]2CC[C@H]3CCC[C@H]3C2)CCCC[C@H]1B(O)O: 1.2
- N#C[C@]1(CO[C@H]2CC[C@@H]3CCC[C@@H]3C2)CCCC[C@H]1B(O)O: 2.3

**C11H9ClN7O2PS (±0.3 kcal/mol)**

- CP(C)c1ncc(C(=O)N(C#N)c2nnns2)c(Cl)c1/C=N/O: 0.6
- CP(C)c1ncc(C(=O)N(C#N)c2nnns2)c(Cl)c1/C=N\O: 0.0

**C13H13N7OS (±0.9 kcal/mol)**

- CNc1cnnn1CNc1cc2nsc(C#N)c2cc1OC: 0.0
- CSc1cc(C)c2nnn(CO)c2c1/N=N/c1ccnnc1: 28.2
- CN/C(=N/c1n[nH]nc1C)c1cccc(Oc2cnns2)c1: 5.9

**C8H12O3 (±0.2 kcal/mol)**

- C=CCC(=O)/C=C\[C@H](O)OC: 0.4
- C=CCC(=O)/C=C/[C@H](O)OC: 0.0

**C13H7N3O2 (±0.8 kcal/mol)**

- C(#Cc1ccno1)Oc1cnc2cnccc2c1: 0.0
- C#Cc1c(Oc2cnon2)ccc2cnccc12: 6.3

**C8H6F2O (±0.5 kcal/mol)**

- FC(F)C=C=Cc1ccco1: 47.7
- O=Cc1ccc(C(F)F)cc1: 0.0
- O=C(CF)c1cccc(F)c1: 6.6
- O=Cc1ccccc1C(F)F: 1.5
- FC(F)[C@H]1C=C1c1ccco1: 62.4
- FC(F)CC#Cc1ccco1: 47.7
- C#CCc1ccc(C(F)F)o1: 52.4
- O=C(CF)c1ccc(F)cc1: 5.7

**C14H25F3N2O3S (±0.3 kcal/mol)**

- OCC[C@H]1COCN([C@H](COC(F)(F)F)[C@@]2(S)CCCNC2)C1: 5.1
- OCC[C@H]1COCN([C@@H](COC(F)(F)F)[C@]2(S)CCCNC2)C1: 0.0

**C13H9N (±0.6 kcal/mol)**

- C#Cc1cnccc1-c1ccccc1: 48.1
- c1ccc2nc3ccccc3cc2c1: 0.0
- C#CC1=C[C@H](c2ccc(C#N)cc2)C1: 83.3
- C=Cc1ccc2cccc(C#N)c2c1: 15.8
- C#CC[C@H]1C=C1c1ccc(C#N)cc1: 105.4